Proton affinities of C#CCS(C)=O, computed (isolated molecules, 298.15 K, from a machine-learned potential, ±0.4 kcal/mol)

ion formed: atom | proton affinity (kcal/mol)
C#CCS(C)=[OH+]: O | 209.7